# Electron affinities of radicals (computed, gas phase, 298.15 K, ±2 kJ/mol)

| radical | anion | electron affinity (kJ/mol) |
| --- | --- | --- |
| [CH2]S(=O)CSCC(F)(F)F | [CH2-]S(=O)CSCC(F)(F)F | 219.0 |
| CS(=O)[CH]SCC(F)(F)F | CS(=O)[CH-]SCC(F)(F)F | 230.8 |
| [CH2]S(=O)CSCCCl | [CH2-]S(=O)CSCCCl | 215.3 |
| CS(=O)[CH]SCCCl | CS(=O)[CH-]SCCCl | 224.3 |
| [CH2]S(=O)CSCOc1ccccc1 | [CH2-]S(=O)CSCOc1ccccc1 | 204.3 |
| CS(=O)[CH]SCOc1ccccc1 | CS(=O)[CH-]SCOc1ccccc1 | 226.4 |
| [CH2]S(=O)CSC[N+](=O)[O-] | [CH2-]S(=O)CSC[N+](=O)[O-] | 234.0 |
| CS(=O)[CH]SC[N+](=O)[O-] | CS(=O)[CH-]SC[N+](=O)[O-] | 247.4 |